Isomers (computed, gas phase, 298.15 K)

**C12H18N4O4S2 (±1.3 kJ/mol)**

{"isomer": "NS(=O)(=O)c1cc(CCC[C@H]2N[C@]3([N+](=O)[O-])CC[C@@H]3S2)c[nH]1", "enthalpy_above_the_lowest_of_these_kj_per_mol": 4.3}
{"isomer": "NS(=O)(=O)c1cc(CCC[C@H]2N[C@@]3([N+](=O)[O-])CC[C@H]3S2)c[nH]1", "enthalpy_above_the_lowest_of_these_kj_per_mol": 0.0}

**C5H13NOS2 (±1.7 kJ/mol)**

{"isomer": "COCSSCN(C)C", "enthalpy_above_the_lowest_of_these_kj_per_mol": 50.1}
{"isomer": "CN(C)CSSCCO", "enthalpy_above_the_lowest_of_these_kj_per_mol": 0.0}

**C7H12O2 (±0.8 kJ/mol)**

{"isomer": "CC(C)C/C(O)=C\\C=O", "enthalpy_above_the_lowest_of_these_kj_per_mol": 37.0}
{"isomer": "CC(C)C/C(O)=C/C=O", "enthalpy_above_the_lowest_of_these_kj_per_mol": 0.0}

**C8H12N2O (±0.9 kJ/mol)**

{"isomer": "C#CCCC(=O)/N=C\\N(C)C", "enthalpy_above_the_lowest_of_these_kj_per_mol": 24.5}
{"isomer": "C#CCCC(=O)/N=C/N(C)C", "enthalpy_above_the_lowest_of_these_kj_per_mol": 0.0}

**C5H8N2 (±0.7 kJ/mol)**

{"isomer": "CC[N@]1C[C@H]1C#N", "enthalpy_above_the_lowest_of_these_kj_per_mol": 1.2}
{"isomer": "CC[N@]1C[C@@H]1C#N", "enthalpy_above_the_lowest_of_these_kj_per_mol": 0.0}

**C7H7Cl (±0.8 kJ/mol)**

{"isomer": "C#C[C@H]1C[C@H]1/C=C/Cl", "enthalpy_above_the_lowest_of_these_kj_per_mol": 8.3}
{"isomer": "C#C[C@H]1C[C@@H]1/C=C\\Cl", "enthalpy_above_the_lowest_of_these_kj_per_mol": 8.0}
{"isomer": "C#C[C@H]1C[C@@H]1/C=C/Cl", "enthalpy_above_the_lowest_of_these_kj_per_mol": 6.2}
{"isomer": "C#C[C@H]1C[C@H]1/C=C\\Cl", "enthalpy_above_the_lowest_of_these_kj_per_mol": 0.0}

**C6H15NOSi (±0.8 kJ/mol)**

{"isomer": "C[Si](C)(C)C/N=C\\CO", "enthalpy_above_the_lowest_of_these_kj_per_mol": 26.6}
{"isomer": "C[Si](C)(C)C/N=C/CO", "enthalpy_above_the_lowest_of_these_kj_per_mol": 0.0}

**C10H16NP (±0.9 kJ/mol)**

{"isomer": "C#CC/C=C/N[C@H](C=C)P(C)C", "enthalpy_above_the_lowest_of_these_kj_per_mol": 5.4}
{"isomer": "C#CC/C=C\\N[C@H](C=C)P(C)C", "enthalpy_above_the_lowest_of_these_kj_per_mol": 0.0}